One bond to hydrogen stretched or pressed: calculated positions (Å) and forces (kcal/mol/Å, ±0.2); atoms in the order of the SMILES, hydrogens last

| molecule | bond | relaxed length (Å) | length (Å) | force on H, away from its neighbour (kcal/mol/Å) | energy above the relaxed shape (kcal/mol) |
| --- | --- | --- | --- | --- | --- |
| Cl/C=C\C=C\c1ccncc1 | C5–H15 | 1.085 | 1.193 | -62.7 | 3.8 |
| Cc1ccc(/C=C\C=N/c2ccncc2)cc1 | C1–H19 | 1.089 | 1.307 | -89.6 | 12.0 |

Cl/C=C\C=C\c1ccncc1:

{"atoms": ["Cl", "C", "C", "C", "C", "C", "C", "C", "N", "C", "C", "H", "H", "H", "H", "H", "H", "H", "H"],
 "positions": [[-4.464, -0.375, -0.539], [-3.857, 1.175, -0.094], [-2.557, 1.433, 0.1], [-1.479, 0.48, -0.029], [-0.194, 0.817, 0.184], [0.955, -0.079, 0.076], [0.857, -1.431, -0.268], [2.01, -2.196, -0.343], [3.241, -1.727, -0.105], [3.331, -0.437, 0.222], [2.237, 0.413, 0.325], [-4.626, 1.922, 0.014], [-2.304, 2.448, 0.378], [-1.746, -0.53, -0.306], [0.057, 1.943, 0.489], [-0.097, -1.89, -0.477], [1.948, -3.243, -0.607], [4.329, -0.063, 0.412], [2.382, 1.45, 0.595]],
 "forces": [[-0.1, -0.3, -0.1], [-0.1, 0.6, 0.0], [-0.7, -0.7, -0.1], [1.4, 4.4, 1.3], [10.5, 53.5, 14.3], [1.9, 2.4, 0.8], [-0.4, 0.0, -0.1], [0.6, 1.2, 0.5], [-0.2, -0.1, -0.3], [-0.4, -0.2, 0.2], [0.4, -0.8, -0.4], [0.3, -0.2, 0.0], [0.2, 0.1, 0.0], [0.5, -0.5, -0.1], [-13.3, -59.1, -16.0], [-0.2, -0.1, 0.0], [-0.2, -0.6, -0.2], [0.0, 0.0, 0.0], [-0.2, 0.3, 0.1]]}

Cc1ccc(/C=C\C=N/c2ccncc2)cc1:

{"atoms": ["C", "C", "C", "C", "C", "C", "C", "C", "N", "C", "C", "C", "N", "C", "C", "C", "C", "H", "H", "H", "H", "H", "H", "H", "H", "H", "H", "H", "H", "H", "H"],
 "positions": [[-5.194, -0.683, 1.988], [-3.865, -0.146, 1.543], [-3.364, 1.044, 2.076], [-2.133, 1.541, 1.679], [-1.345, 0.852, 0.748], [-0.044, 1.41, 0.366], [1.074, 0.733, 0.039], [1.233, -0.713, 0.159], [2.183, -1.423, -0.328], [3.123, -0.832, -1.185], [2.77, -0.319, -2.432], [3.769, 0.189, -3.251], [5.062, 0.226, -2.923], [5.385, -0.279, -1.728], [4.472, -0.825, -0.838], [-1.859, -0.323, 0.195], [-3.098, -0.812, 0.591], [-5.95, 0.101, 1.999], [-5.115, -1.172, 3.198], [-5.536, -1.478, 1.328], [-3.951, 1.589, 2.804], [-1.766, 2.468, 2.099], [0.011, 2.493, 0.355], [1.944, 1.294, -0.278], [0.51, -1.239, 0.775], [1.738, -0.325, -2.756], [3.513, 0.594, -4.223], [6.436, -0.25, -1.47], [4.792, -1.235, 0.109], [-1.306, -0.84, -0.577], [-3.479, -1.72, 0.141]],
 "forces": [[7.0, -27.8, 69.8], [-1.0, -1.3, 4.9], [0.7, 0.7, -0.7], [-1.2, -0.4, 0.1], [0.2, -0.5, -0.2], [-0.5, 0.9, 0.2], [0.0, -1.0, -0.1], [0.8, 0.2, -0.3], [-0.5, 0.1, 0.3], [0.3, 0.0, 0.1], [-0.4, 0.1, -0.2], [0.1, 0.3, -0.3], [0.0, -0.1, -0.2], [-0.7, -0.2, 0.5], [0.4, 0.2, 0.2], [0.1, 0.7, -0.1], [-0.7, -1.1, -0.3], [0.5, -1.5, 4.8], [-6.3, 33.3, -83.0], [0.4, -2.1, 4.1], [0.0, -0.2, 0.3], [0.1, 0.2, 0.1], [0.0, -0.1, 0.0], [0.2, 0.0, 0.0], [0.0, -0.2, 0.1], [0.0, 0.0, 0.0], [0.1, -0.1, 0.1], [0.3, 0.0, 0.0], [-0.1, 0.1, -0.3], [0.1, -0.1, -0.2], [0.2, 0.1, 0.2]]}